Conformers, calculated (isolated molecules, atoms numbered as in the SMILES, hydrogens last, ±0.1 kcal/mol):

C#CC/C=N\OC(=O)COc1ccccc1

conformer: shape, ΔE (kcal/mol)
1: C2-C3-C4-N5 179°; C4-N5-O6-C7 -157°; N5-O6-C7-O8 1°; O6-C7-C9-O10 -11°; C7-C9-O10-C11 -65°, 0.00
2: C2-C3-C4-N5 173°; C4-N5-O6-C7 -152°; N5-O6-C7-O8 2°; O6-C7-C9-O10 -14°; C7-C9-O10-C11 -65°, 0.04
3: C2-C3-C4-N5 -179°; C4-N5-O6-C7 180°; N5-O6-C7-O8 179°; O6-C7-C9-O10 180°; C7-C9-O10-C11 77°, 1.28

C#CC/C=N/OC(=O)CSC

1: C2-C3-C4-N5 127°; C4-N5-O6-C7 -172°; N5-O6-C7-O8 -1°; O6-C7-C9-S10 -89°; C7-C9-S10-C11 -69°, 0.00
2: C2-C3-C4-N5 -126°; C4-N5-O6-C7 180°; N5-O6-C7-O8 -4°; O6-C7-C9-S10 -91°; C7-C9-S10-C11 -67°, 0.03
3: C2-C3-C4-N5 -124°; C4-N5-O6-C7 -170°; N5-O6-C7-O8 0°; O6-C7-C9-S10 -89°; C7-C9-S10-C11 -68°, 0.08
4: C2-C3-C4-N5 -122°; C4-N5-O6-C7 176°; N5-O6-C7-O8 180°; O6-C7-C9-S10 -79°; C7-C9-S10-C11 -68°, 0.11
5: C2-C3-C4-N5 -125°; C4-N5-O6-C7 -171°; N5-O6-C7-O8 -178°; O6-C7-C9-S10 78°; C7-C9-S10-C11 68°, 0.23